Geometry (calculated, gas phase, Å, at the energy minimum)

27
C10H15NS
C 0.3859 1.5595 1.3103
N 1.3670 2.4551 1.1906
C 2.2503 1.1015 -0.5609
H -1.3354 -1.0128 -1.3086
C 2.2867 2.2170 0.2568
H -2.2146 0.4102 -0.7255
H -2.2843 0.9633 1.7213
H 0.1126 -1.8798 2.0889
H -1.3626 -2.5585 1.3936
C -1.8633 -0.5875 -0.4592
C -1.8549 -0.0150 1.9368
C 1.2091 0.1815 -0.4394
H 1.8568 0.3789 -3.2689
H -2.6787 -0.7151 2.0742
H 1.1264 -1.1107 -3.8925
C -0.4978 -1.9263 1.1863
H 3.0346 0.9334 -1.2857
C 0.2217 0.3980 0.5400
H 0.0946 0.1370 -3.1617
S 1.2623 -1.2160 -1.5441
H -1.3083 0.0424 2.8781
H -0.3337 1.7907 2.0805
H 3.0881 2.9391 0.1697
H 0.0820 -2.4019 0.3998
C 1.0659 -0.3503 -3.1172
C -0.9752 -0.5231 0.7908
H -2.7352 -1.2104 -0.2539
SMILES: CSc1ccncc1C(C)(C)C

24
C9H13NS
H 2.0563 3.4321 0.0892
C -1.3768 -1.4424 1.5509
H 2.8179 -0.4615 -2.1690
H -1.0266 -1.0211 2.4926
H 3.4796 -0.8758 -0.5613
H -0.6143 -2.1264 1.1830
S 1.1054 -1.3125 -0.6954
H -2.4767 -0.1018 -1.4669
H -2.4935 0.2632 0.9725
C -0.5384 0.6331 0.3542
H 2.6561 1.1847 -0.6617
C -2.2211 -0.9031 -0.7744
H -2.2786 -2.0220 1.7495
C 1.3297 2.6326 0.1583
H 3.0284 -2.1559 -1.6984
H -1.4971 -1.5531 -1.2617
C -0.7443 1.9567 0.7435
C 1.6670 1.3561 -0.2681
H -1.7116 2.2247 1.1540
H -3.1206 -1.4881 -0.5814
N 0.1406 2.9525 0.6629
C 2.7752 -1.1617 -1.3384
C -1.6873 -0.3359 0.5418
C 0.7307 0.3256 -0.1756
SMILES: CSc1ccncc1C(C)C

19
C7H8N2OS
H 1.4765 -0.9094 -1.6238
C -1.1946 -2.1215 -0.7106
C 0.7518 1.4014 1.3977
C -0.5376 0.5417 -0.4275
C -1.0415 2.6025 0.6978
N 2.0013 -1.1261 -0.7940
H 1.5822 1.2928 2.0821
N -0.0132 2.4810 1.5410
S -0.9922 -0.6169 -1.6912
O 2.1022 -1.0592 1.4608
H -1.6630 3.4796 0.8231
H -1.5694 -2.8773 -1.3968
C 1.6029 -0.6736 0.4193
H -2.2188 1.7891 -0.9051
H -1.9242 -1.9542 0.0764
H 2.6710 -1.8740 -0.8065
C 0.5646 0.4135 0.4258
H -0.2499 -2.4546 -0.2909
C -1.3481 1.6654 -0.2778
SMILES: CSc1ccncc1C(N)=O